Computed isomers (gas phase, 298.15 K)

C11H12N6O2S2 (±0.3 kcal/mol):

| isomer | enthalpy above the lowest of these (kcal/mol) |
| --- | --- |
| O/N=C(/S)[C@H]1CCCCc2nncc(Sc3nnon3)c21 | 4.9 |
| O/N=C(\S)[C@H]1CCCCc2nncc(Sc3nnon3)c21 | 0.0 |

C5H6O3 (±0.18 kcal/mol):

| isomer | enthalpy above the lowest of these (kcal/mol) |
| --- | --- |
| O=CC/C=C/C(=O)O | 0.4 |
| O=CC/C=C\C(=O)O | 0.0 |

C14H14N2O2S2 (±0.9 kcal/mol):

| isomer | enthalpy above the lowest of these (kcal/mol) |
| --- | --- |
| CSc1cc(COc2cc(S)ccc2/C=N/O)ccn1 | 12.0 |
| c1cnc2c(c1)[C@H](CSc1occ3c1NCO3)CSC2 | 8.8 |
| CC(C)c1scc2ccc3cnnc(S(C)(=O)=O)c3c12 | 0.0 |

C19H26FNSi (±0.3 kcal/mol):

| isomer | enthalpy above the lowest of these (kcal/mol) |
| --- | --- |
| C[C@H](c1cccc2ccc(F)cc12)N1CCC[C@@H]1[Si](C)(C)C | 0.1 |
| C[C@H](c1cccc2ccc(F)cc12)N1CCC[C@H]1[Si](C)(C)C | 0.0 |